Computed proton affinities (gas phase, 298.15 K, ±3 kJ/mol)

CN(C)CC(=O)NCc1ccccc1

| ion formed | atom | proton affinity (kJ/mol) |
| --- | --- | --- |
| C[NH+](C)CC(=O)NCc1ccccc1 | N | 969.0 |
| CN(C)CC(=[OH+])NCc1ccccc1 | O | 937.0 |

CSc1nccnc1S(=O)(=O)C1(SC)CCC(N)S1

| ion formed | atom | proton affinity (kJ/mol) |
| --- | --- | --- |
| CSc1nccnc1S(=O)(=O)C1(SC)CCC([NH3+])S1 | N | 962.6 |
| CSc1ncc[nH+]c1S(=O)(=O)C1(SC)CCC(N)S1 | N | 918.8 |
| CSc1[nH+]ccnc1S(=O)(=O)C1(SC)CCC(N)S1 | N | 894.0 |
| CSc1nccnc1S(=O)(=O)C1([SH+]C)CCC(N)S1 | S | 875.6 |
| CSc1nccnc1S(=O)(=[OH+])C1(SC)CCC(N)S1 | O | 874.0 |
| CSC1(S(=O)(=O)c2nccnc2[SH+]C)CCC(N)S1 | S | 848.4 |

CSc1cscc1C1CC1

| ion formed | atom | proton affinity (kJ/mol) |
| --- | --- | --- |
| C[SH+]c1cscc1C1CC1 | S | 854.0 |

C=CC(O)c1snnc1CNc1ccncn1

| ion formed | atom | proton affinity (kJ/mol) |
| --- | --- | --- |
| C=CC(O)c1snnc1CNc1cc[nH+]cn1 | N | 964.1 |
| C=CC(O)c1snnc1CNc1ccnc[nH+]1 | N | 953.4 |
| C=CC(O)c1sn[nH+]c1CNc1ccncn1 | N | 934.4 |
| C=CC(O)c1s[nH+]nc1CNc1ccncn1 | N | 889.9 |
| C=CC(O)c1snnc1C[NH2+]c1ccncn1 | N | 881.8 |

COc1ncc(Cc2ccccc2)cn1

| ion formed | atom | proton affinity (kJ/mol) |
| --- | --- | --- |
| COc1ncc(Cc2ccccc2)c[nH+]1 | N | 944.5 |
| C[OH+]c1ncc(Cc2ccccc2)cn1 | O | 796.3 |

CON1CCC(N(C)C)CC1=O

| ion formed | atom | proton affinity (kJ/mol) |
| --- | --- | --- |
| CON1CCC([NH+](C)C)CC1=O | N | 942.3 |
| CON1CCC(N(C)C)CC1=[OH+] | O | 939.7 |

CN1CCC(C=O)CC1

| ion formed | atom | proton affinity (kJ/mol) |
| --- | --- | --- |
| C[NH+]1CCC(C=O)CC1 | N | 961.0 |
| CN1CCC(C=[OH+])CC1 | O | 808.7 |

CCC(N)C(=O)NCCc1ccccc1

| ion formed | atom | proton affinity (kJ/mol) |
| --- | --- | --- |
| CCC([NH3+])C(=O)NCCc1ccccc1 | N | 959.8 |
| CCC(N)C(=[OH+])NCCc1ccccc1 | O | 949.9 |

N#Cc1ccc(C(Cc2ccncc2)N=O)cc1

| ion formed | atom | proton affinity (kJ/mol) |
| --- | --- | --- |
| N#Cc1ccc(C(Cc2cc[nH+]cc2)N=O)cc1 | N | 932.2 |
| [NH+]#Cc1ccc(C(Cc2ccncc2)N=O)cc1 | N | 811.1 |

O=Cc1c[nH]c(C=O)n1

| ion formed | atom | proton affinity (kJ/mol) |
| --- | --- | --- |
| O=Cc1c[nH]c(C=O)[nH+]1 | N | 877.3 |
| O=Cc1nc(C=[OH+])c[nH]1 | O | 844.5 |
| O=Cc1c[nH]c(C=[OH+])n1 | O | 805.8 |

CS(=O)(=O)c1cccc(C(F)F)c1CN

| ion formed | atom | proton affinity (kJ/mol) |
| --- | --- | --- |
| CS(=O)(=O)c1cccc(C(F)F)c1C[NH3+] | N | 959.5 |